Calculated torsional profiles (gas phase, the rest relaxed at each angle, atoms numbered as in the SMILES, hydrogens last, machine-learned potential, ±0.1 kcal/mol):

C[C@@H](Br)[S@@](C)=O

{"c1_c2_s4_c5_angle_degrees": 0, "energy_kcal_per_mol": 6.0}
{"c1_c2_s4_c5_angle_degrees": 60, "energy_kcal_per_mol": 2.9}
{"c1_c2_s4_c5_angle_degrees": 120, "energy_kcal_per_mol": 6.0}
{"c1_c2_s4_c5_angle_degrees": 180, "energy_kcal_per_mol": 0.8}
{"c1_c2_s4_c5_angle_degrees": 240, "energy_kcal_per_mol": 5.5}
{"c1_c2_s4_c5_angle_degrees": 300, "energy_kcal_per_mol": 0.0}

C[S@@](=O)c1ccc(-c2ccccc2)cc1

{"c1_s2_c4_c5_angle_degrees": 0, "energy_kcal_per_mol": 3.9}
{"c1_s2_c4_c5_angle_degrees": 60, "energy_kcal_per_mol": 0.4}
{"c1_s2_c4_c5_angle_degrees": 120, "energy_kcal_per_mol": 1.5}
{"c1_s2_c4_c5_angle_degrees": 180, "energy_kcal_per_mol": 3.9}
{"c1_s2_c4_c5_angle_degrees": 240, "energy_kcal_per_mol": 0.3}
{"c1_s2_c4_c5_angle_degrees": 300, "energy_kcal_per_mol": 1.6}

C[Si](C)(C)N1C=CNC=C1

{"c1_si2_n5_c6_angle_degrees": 0, "energy_kcal_per_mol": 0.0}
{"c1_si2_n5_c6_angle_degrees": 60, "energy_kcal_per_mol": 0.1}
{"c1_si2_n5_c6_angle_degrees": 120, "energy_kcal_per_mol": 0.0}
{"c1_si2_n5_c6_angle_degrees": 180, "energy_kcal_per_mol": 0.1}
{"c1_si2_n5_c6_angle_degrees": 240, "energy_kcal_per_mol": 0.0}
{"c1_si2_n5_c6_angle_degrees": 300, "energy_kcal_per_mol": 0.1}